Calculated reaction thermochemistry (isolated molecules, 298.15 K, from a machine-learned potential, ±3 kJ/mol):

reaction: type; reaction enthalpy (kJ/mol)
- C=C(COC=Cc1ccccc1)C1CCC1 + bromine (BrBr) → C=C(COC(Br)C(Br)c1ccccc1)C1CCC1: addition of bromine to the C=C bond; -113
- C=C(COC=Cc1ccccc1)C1CCC1 + hydrogen bromide (Br) → C=C(COC(Br)Cc1ccccc1)C1CCC1: addition of hydrogen bromide to the C=C bond; -80
- COc1nc(C(C)(C)C)cs1 + methane (C) → isobutane (CC(C)C) + COc1nc(C)cs1: exchange of groups with methane; 21
- COc1nc(C(C)(C)C)cs1 + chlorine (ClCl) → CC(C)(C)c1csc(OCCl)n1 + hydrogen chloride (Cl): chlorination of a saturated carbon; -113